Calculated positions (nm), displacements from the relaxed shape (nm), forces (kJ/mol/nm, ±9) and work on the way back, half of force times distance (kJ/mol), distorted molecules. Atoms in the order of the SMILES, hydrogens last

O/C(=C\S)C[SiH3]

14
positions, displacements, forces, work
O 0.1327 0.0665 -0.0672 0.0000 0.0000 0.0000 282 659 41 0.0
C 0.0511 -0.0284 -0.0162 0.0000 0.0000 0.0000 812 2501 642 0.0
C 0.0382 -0.1408 -0.0790 0.0066 0.0072 -0.0045 -3181 -4790 1276 30.6
S 0.1055 -0.1845 -0.2303 0.0000 0.0000 0.0000 553 47 -920 0.0
C -0.0156 0.0156 0.1091 0.0000 0.0000 0.0000 -37 -156 -29 0.0
Si -0.1358 0.1582 0.0821 0.0000 0.0000 0.0000 -11 11 -14 0.0
H 0.1701 0.0306 -0.1492 0.0000 0.0000 0.0000 -10 83 80 0.0
H -0.0352 -0.2200 -0.0300 0.0000 0.0000 0.0000 1559 1668 -1034 0.0
H 0.2109 -0.2547 -0.1863 0.0000 0.0000 0.0000 13 3 -1 0.0
H -0.0698 -0.0681 0.1532 0.0000 0.0000 0.0000 -5 -5 1 0.0
H 0.0603 0.0479 0.1807 0.0000 0.0000 0.0000 7 -9 -33 0.0
H -0.2055 0.1852 0.2095 0.0000 0.0000 0.0000 11 -9 -4 0.0
H -0.0652 0.2799 0.0390 0.0000 0.0000 0.0000 5 0 2 0.0
H -0.2351 0.1197 -0.0200 0.0000 0.0000 0.0000 0 -3 -5 0.0

Sum of the work: 30.6 kJ/mol. Energy above the relaxed shape: 32.3 kJ/mol

O=C(Cc1ccc(Cl)cc1)Cc1ccco1

27
positions, displacements, forces, work
O 0.2467 -0.1621 -0.1500 0.0000 0.0000 0.0000 -51 -13 33 0.0
C 0.1682 -0.1105 -0.0738 0.0000 0.0000 0.0000 32 61 21 0.0
C 0.1567 0.0403 -0.0610 0.0000 0.0000 0.0000 1 0 -19 0.0
C 0.0232 0.0873 -0.1135 0.0000 0.0000 0.0000 -2 3 13 0.0
C -0.0689 0.1515 -0.0311 0.0000 0.0000 0.0000 -8 -21 -48 0.0
C -0.1924 0.1925 -0.0803 0.0000 0.0000 0.0000 -4 20 34 0.0
C -0.2237 0.1682 -0.2132 0.0000 0.0000 0.0000 -19 5 10 0.0
Cl -0.3776 0.2179 -0.2749 0.0000 0.0000 0.0000 6 4 -3 0.0
C -0.1336 0.1045 -0.2975 0.0000 0.0000 0.0000 7 -13 -31 0.0
C -0.0106 0.0645 -0.2470 0.0000 0.0000 0.0000 -7 -2 -4 0.0
C 0.0719 -0.1955 0.0083 0.0000 0.0000 0.0000 -248 51 60 0.0
C 0.0519 -0.1459 0.1466 0.0000 0.0000 0.0000 5565 -1946 -2890 0.0
C -0.0360 -0.1038 0.2238 0.0202 -0.0007 0.0074 -14538 1127 -3480 160.1
C -0.0083 -0.0641 0.3457 0.0000 0.0000 0.0000 2645 1058 4091 0.0
C 0.1254 -0.0859 0.3441 0.0000 0.0000 0.0000 1265 -2 589 0.0
O 0.1642 -0.1360 0.2237 0.0000 0.0000 0.0000 2016 -94 619 0.0
H 0.1674 0.0688 0.0437 0.0000 0.0000 0.0000 -2 0 3 0.0
H 0.2386 0.0838 -0.1180 0.0000 0.0000 0.0000 -5 -7 5 0.0
H -0.0444 0.1692 0.0727 0.0000 0.0000 0.0000 3 5 32 0.0
H -0.2638 0.2426 -0.0164 0.0000 0.0000 0.0000 15 -18 -17 0.0
H -0.1598 0.0867 -0.4008 0.0000 0.0000 0.0000 6 4 19 0.0
H 0.0600 0.0146 -0.3122 0.0000 0.0000 0.0000 1 1 -1 0.0
H 0.1096 -0.2976 0.0066 0.0000 0.0000 0.0000 -18 12 45 0.0
H -0.0247 -0.1940 -0.0426 0.0000 0.0000 0.0000 -6 -9 -16 0.0
H -0.1573 -0.0993 0.1797 0.0000 0.0000 0.0000 3402 -129 1229 0.0
H -0.0656 -0.0256 0.4281 0.0000 0.0000 0.0000 -169 -68 -259 0.0
H 0.2033 -0.0727 0.4168 0.0000 0.0000 0.0000 111 -29 -36 0.0

Sum of the work: 160.1 kJ/mol. Energy above the relaxed shape: 168.1 kJ/mol